Calculated torsional energies (isolated molecules, the rest relaxed at each angle, atoms numbered as in the SMILES, hydrogens last, ±0.1 kcal/mol)

CC#C[P@@H]Cc1ccc(C#N)cc1

| C3-P4-C5-C6 angle (degrees) | relative energy (kcal/mol) |
| --- | --- |
| 0 | 2.6 |
| 60 | 0.1 |
| 120 | 3.0 |
| 180 | 1.2 |
| 240 | 3.6 |
| 300 | 0.8 |

C=NO

| C1-N2-O3-H6 angle (degrees) | relative energy (kcal/mol) |
| --- | --- |
| 0 | 5.0 |
| 60 | 8.3 |
| 120 | 4.9 |
| 180 | 0.0 |
| 240 | 4.9 |
| 300 | 8.3 |

c1cc([C@@H]2CO2)no1

| C2-C3-C4-C5 angle (degrees) | relative energy (kcal/mol) |
| --- | --- |
| 0 | 1.5 |
| 60 | 0.4 |
| 120 | 2.0 |
| 180 | 1.8 |
| 240 | 2.9 |
| 300 | 4.2 |

C=C(/C=C/C#N)OC

| C1-C2-C3-C4 angle (degrees) | relative energy (kcal/mol) |
| --- | --- |
| 0 | 3.5 |
| 60 | 4.5 |
| 120 | 5.9 |
| 180 | 0.0 |
| 240 | 5.9 |
| 300 | 4.5 |

C#CCCN=C=S

| C3-C4-N5-C6 angle (degrees) | relative energy (kcal/mol) |
| --- | --- |
| 0 | 0.0 |
| 60 | 0.2 |
| 120 | 0.4 |
| 180 | 0.4 |
| 240 | 0.4 |
| 300 | 0.2 |